Computed enthalpies of isomers (gas phase, 298.15 K)

C6H11NO2 (±0.19 kcal/mol):

isomer,enthalpy above the lowest of these (kcal/mol)
C=C[C@H](CN)O/C=C\O,0.0
C=C[C@H](CN)O/C=C/O,5.9

C10H12BrNO2S (±0.7 kcal/mol):

isomer,enthalpy above the lowest of these (kcal/mol)
CC/C(C(=O)OC)=C(\Br)c1cc(C)ns1,0.0
O=S(=O)(NCBr)c1cccc(C2CC2)c1,15.2
O=S(=O)(NCC1CC1)c1cccc(Br)c1,19.2
CSCC[C@H](Br)c1ccc([N+](=O)[O-])cc1,49.4

C12H13FO3 (±0.3 kcal/mol):

isomer,enthalpy above the lowest of these (kcal/mol)
COC[C@H]1COC(=O)[C@@H]1c1ccc(F)cc1,0.0
COC[C@H]1COC(=O)[C@H]1c1ccc(F)cc1,1.1

C10H8BrNO2 (±0.6 kcal/mol):

isomer,enthalpy above the lowest of these (kcal/mol)
COC(=O)c1cc2cccc(Br)c2[nH]1,0.0
COC(=O)c1cccc2cc(Br)[nH]c12,0.5
CC(=O)Oc1cc2cccc(Br)c2[nH]1,2.7
CC(=O)Oc1cccc2cc(Br)[nH]c12,6.7

C8H10N2O6S2 (±0.3 kcal/mol):

isomer,enthalpy above the lowest of these (kcal/mol)
CS(=O)(=O)c1nc2c(o1)C[C@H](C=O)[C@H]2S(N)(=O)=O,0.0
CS(=O)(=O)c1nc2c(o1)C[C@H](C=O)[C@@H]2S(N)(=O)=O,1.7

C7H10F3O2P (±0.2 kcal/mol):

isomer,enthalpy above the lowest of these (kcal/mol)
CP(C)CC(=O)/C=C/OC(F)(F)F,0.0
CP(C)CC(=O)/C=C\OC(F)(F)F,1.7

C7H11FO (±0.19 kcal/mol):

isomer,enthalpy above the lowest of these (kcal/mol)
F[C@H]1CC[C@H]([C@@H]2CO2)C1,0.0
F[C@H]1CC[C@@H]([C@@H]2CO2)C1,0.0
F[C@H]1CC[C@H]([C@H]2CO2)C1,0.1
F[C@H]1CC[C@@H]([C@H]2CO2)C1,0.3

C9H10ClN (±0.2 kcal/mol):

isomer,enthalpy above the lowest of these (kcal/mol)
ClC/N=C/Cc1ccccc1,0.0
ClC/N=C\Cc1ccccc1,3.0